Calculated conformers (gas phase, atoms numbered as in the SMILES, hydrogens last, machine-learned potential, ±0.4 kJ/mol)

**C(=N\c1cn[nH]c1)/c1ccccn1**

conformer  shape                              relative energy (kJ/mol)
1          C1-N2-C3-C4 4°; N2-C1-C8-C9 1°     0.0
2          C1-N2-C3-C4 4°; N2-C1-C8-C9 -179°  19.7

**C(=N/c1cn[nH]n1)/c1ccc2ncccc2c1**

conformer  shape                               relative energy (kJ/mol)
1          C1-N2-C3-C4 -136°; N2-C1-C8-C9 33°  0.0
2          C1-N2-C3-C4 127°; N2-C1-C8-C9 153°  1.6
3          C1-N2-C3-C4 63°; N2-C1-C8-C9 32°    1.6
4          C1-N2-C3-C4 72°; N2-C1-C8-C9 -151°  1.7
5          C1-N2-C3-C4 100°; N2-C1-C8-C9 4°    3.4

**C(=N\c1cn[nH]n1)/c1ccc2ncccc2c1**

conformer  shape                               relative energy (kJ/mol)
1          C1-N2-C3-C4 165°; N2-C1-C8-C9 -2°   0.0
2          C1-N2-C3-C4 163°; N2-C1-C8-C9 177°  3.4

**C(=N/c1cnc(CN[C@@]23CCC[C@@H]2CCO3)s1)/Oc1cnn[nH]1**

conformer  shape                                                                                                                            relative energy (kJ/mol)
1          C1-N2-C3-C4 -151°; N5-C6-C7-N8 120°; C6-C7-N8-C9 -61°; C7-N8-C9-C10 -178°; N2-C1-O18-C19 109°; hydrogen bond N23-H···O16 1.88 Å  0.0
2          C1-N2-C3-C4 -98°; N5-C6-C7-N8 125°; C6-C7-N8-C9 -64°; C7-N8-C9-C10 -179°; N2-C1-O18-C19 -140°; hydrogen bond N23-H···O16 1.83 Å  6.7
3          C1-N2-C3-C4 -178°; N5-C6-C7-N8 154°; C6-C7-N8-C9 -95°; C7-N8-C9-C10 64°; N2-C1-O18-C19 166°                                      8.2
4          C1-N2-C3-C4 1°; N5-C6-C7-N8 44°; C6-C7-N8-C9 78°; C7-N8-C9-C10 70°; N2-C1-O18-C19 -171°                                          8.6
5          C1-N2-C3-C4 6°; N5-C6-C7-N8 -52°; C6-C7-N8-C9 -76°; C7-N8-C9-C10 177°; N2-C1-O18-C19 -173°                                       13.4

**C(=N/c1cnc(CN[C@@]23CCC[C@H]2CCO3)s1)/Oc1cnn[nH]1**

conformer  shape                                                                                                                        relative energy (kJ/mol)
1          C1-N2-C3-C4 -94°; N5-C6-C7-N8 68°; C6-C7-N8-C9 62°; C7-N8-C9-C10 69°; N2-C1-O18-C19 -137°; hydrogen bond N23-H···O16 1.82 Å  0.0
2          C1-N2-C3-C4 180°; N5-C6-C7-N8 158°; C6-C7-N8-C9 155°; C7-N8-C9-C10 69°; N2-C1-O18-C19 168°                                   1.8

**C(=N\c1cnc(CN[C@@]23CCC[C@@H]2CCO3)s1)/Oc1cnn[nH]1**

conformer  shape                                                                                                                        relative energy (kJ/mol)
1          C1-N2-C3-C4 -180°; N5-C6-C7-N8 31°; C6-C7-N8-C9 -164°; C7-N8-C9-C10 178°; N2-C1-O18-C19 0°; hydrogen bond N23-H···N2 2.13 Å  0.0
2          C1-N2-C3-C4 46°; N5-C6-C7-N8 -160°; C6-C7-N8-C9 102°; C7-N8-C9-C10 -175°; N2-C1-O18-C19 1°                                   4.3
3          C1-N2-C3-C4 47°; N5-C6-C7-N8 43°; C6-C7-N8-C9 80°; C7-N8-C9-C10 75°; N2-C1-O18-C19 2°; hydrogen bond N23-H···N2 2.13 Å       5.6
4          C1-N2-C3-C4 47°; N5-C6-C7-N8 -55°; C6-C7-N8-C9 171°; C7-N8-C9-C10 66°; N2-C1-O18-C19 2°; hydrogen bond N23-H···N2 2.13 Å     6.6
5          C1-N2-C3-C4 -51°; N5-C6-C7-N8 116°; C6-C7-N8-C9 -63°; C7-N8-C9-C10 -177°; N2-C1-O18-C19 -1°                                  9.4